**Conformers (computed, gas phase, atoms numbered as in the SMILES, hydrogens last, ±0.4 kJ/mol)**

CC(=O)O[C@@H](c1ccccc1)c1cc(Cl)[nH]n1:

conformer,shape,energy above the lowest (kJ/mol)
1,C1-C2-O4-C5 -177°; C2-O4-C5-C6 80°; O4-C5-C6-C7 -152°; O4-C5-C12-C13 -49°,0.0
2,C1-C2-O4-C5 178°; C2-O4-C5-C6 158°; O4-C5-C6-C7 -156°; O4-C5-C12-C13 -40°,1.8
3,C1-C2-O4-C5 -176°; C2-O4-C5-C6 85°; O4-C5-C6-C7 72°; O4-C5-C12-C13 152°,4.4
4,C1-C2-O4-C5 -178°; C2-O4-C5-C6 147°; O4-C5-C6-C7 49°; O4-C5-C12-C13 16°,6.0

CCC(=O)OCCOC:

conformer,shape,energy above the lowest (kJ/mol)
1,C1-C2-C3-O4 2°; C2-C3-O5-C6 -180°; C3-O5-C6-C7 -81°; O5-C6-C7-O8 -66°; C6-C7-O8-C9 178°,0.0
2,C1-C2-C3-O4 2°; C2-C3-O5-C6 179°; C3-O5-C6-C7 180°; O5-C6-C7-O8 71°; C6-C7-O8-C9 -179°,0.7
3,C1-C2-C3-O4 2°; C2-C3-O5-C6 -179°; C3-O5-C6-C7 -83°; O5-C6-C7-O8 -173°; C6-C7-O8-C9 -177°,1.9
4,C1-C2-C3-O4 1°; C2-C3-O5-C6 180°; C3-O5-C6-C7 179°; O5-C6-C7-O8 180°; C6-C7-O8-C9 180°,2.2
5,C1-C2-C3-O4 100°; C2-C3-O5-C6 170°; C3-O5-C6-C7 -98°; O5-C6-C7-O8 61°; C6-C7-O8-C9 76°,2.7